Calculated conformers (isolated molecules, atoms numbered as in the SMILES, hydrogens last, ±0.1 kcal/mol):

O=S(=O)(N[C@@H]1CCC[C@H]2COCN[C@H]21)c1ncns1:

conformer: shape | relative energy (kcal/mol)
- 1: O1-S2-N4-C5 170°; S2-N4-C5-C6 -157°; O1-S2-C15-N16 63°; N4 on C5 axial; C10 on C9 equatorial; N13 on C14 axial; C8 on C9 axial; C5 on C14 equatorial | 0.00
- 2: O1-S2-N4-C5 177°; S2-N4-C5-C6 -138°; O1-S2-C15-N16 55°; N4 on C5 axial; C10 on C9 equatorial; N13 on C14 axial; C8 on C9 axial; C5 on C14 equatorial | 0.27
- 3: O1-S2-N4-C5 -173°; S2-N4-C5-C6 -76°; O1-S2-C15-N16 66°; hydrogen bond N4-H···N13 2.13 Å | 2.08
- 4: O1-S2-N4-C5 45°; S2-N4-C5-C6 -83°; O1-S2-C15-N16 -52°; hydrogen bond N4-H···N13 2.14 Å | 2.10

CON1CC[C@@H]([N+](=O)[O-])C1:

- 1: C1-O2-N3-C4 -141°; C5-C6-N7-O8 -137° | 0.00
- 2: C1-O2-N3-C4 -125°; C5-C6-N7-O8 -135° | 0.05
- 3: C1-O2-N3-C4 154°; C5-C6-N7-O8 158° | 0.81
- 4: C1-O2-N3-C4 123°; C5-C6-N7-O8 44° | 1.90
- 5: C1-O2-N3-C4 -126°; C5-C6-N7-O8 51° | 2.72

N[C@@H]1C(=O)N[C@@H]1OC(F)(F)F:

- 1: H12-N1-C2-C3 -77°; N5-C6-O7-C8 91°; C6-O7-C8-F9 -174° | 0.00
- 2: H12-N1-C2-C3 60°; N5-C6-O7-C8 88°; C6-O7-C8-F9 -55° | 0.21
- 3: H12-N1-C2-C3 41°; N5-C6-O7-C8 149°; C6-O7-C8-F9 -67° | 0.65
- 4: H12-N1-C2-C3 -179°; N5-C6-O7-C8 158°; C6-O7-C8-F9 175° | 0.74
- 5: H12-N1-C2-C3 -41°; N5-C6-O7-C8 165°; C6-O7-C8-F9 -69° | 2.34

N[C@@H]1C(=O)N[C@H]1OC(F)(F)F:

- 1: H12-N1-C2-C3 -42°; N5-C6-O7-C8 -171°; C6-O7-C8-F9 -55° | 0.00
- 2: H12-N1-C2-C3 20°; N5-C6-O7-C8 -171°; C6-O7-C8-F9 -57° | 0.57
- 3: H12-N1-C2-C3 175°; N5-C6-O7-C8 -171°; C6-O7-C8-F9 65° | 1.14

C=C[C@@H]1CCCC[C@H]1NC(=O)N[C@@H]1CC[C@H](C#N)C[C@@H]2CCN[C@@H]21:

- 1: C1-C2-C3-C4 1°; C7-C8-N9-C10 -137°; C8-N9-C10-O11 21°; N9-C10-N12-C13 -170°; C10-N12-C13-C14 -68°; C2 on C3 equatorial; N9 on C8 equatorial; hydrogen bond N12-H···N23 2.22 Å | 0.00
- 2: C1-C2-C3-C4 101°; C7-C8-N9-C10 89°; C8-N9-C10-O11 157°; N9-C10-N12-C13 -171°; C10-N12-C13-C14 -69°; C2 on C3 equatorial; N9 on C8 equatorial; hydrogen bond N12-H···N23 2.19 Å | 3.10
- 3: C1-C2-C3-C4 133°; C7-C8-N9-C10 -166°; C8-N9-C10-O11 12°; N9-C10-N12-C13 -168°; C10-N12-C13-C14 -69°; hydrogen bond N12-H···N23 2.22 Å | 4.14
- 4: C1-C2-C3-C4 126°; C7-C8-N9-C10 58°; C8-N9-C10-O11 11°; N9-C10-N12-C13 -167°; C10-N12-C13-C14 -68°; hydrogen bond N12-H···N23 2.20 Å | 4.32
- 5: C1-C2-C3-C4 -121°; C7-C8-N9-C10 -77°; C8-N9-C10-O11 12°; N9-C10-N12-C13 -164°; C10-N12-C13-C14 -159° | 4.84

C=C[C@@H]1CCCC[C@H]1NC(=O)N[C@@H]1CC[C@H](C#N)C[C@H]2CCN[C@@H]21:

- 1: C1-C2-C3-C4 12°; C7-C8-N9-C10 -128°; C8-N9-C10-O11 156°; N9-C10-N12-C13 -177°; C10-N12-C13-C14 -89°; C2 on C3 equatorial; N9 on C8 equatorial | 0.00
- 2: C1-C2-C3-C4 -132°; C7-C8-N9-C10 -163°; C8-N9-C10-O11 8°; N9-C10-N12-C13 -166°; C10-N12-C13-C14 -76°; C2 on C3 axial; N9 on C8 axial | 1.14
- 3: C1-C2-C3-C4 -2°; C7-C8-N9-C10 -137°; C8-N9-C10-O11 11°; N9-C10-N12-C13 -171°; C10-N12-C13-C14 -110°; C2 on C3 equatorial; N9 on C8 equatorial | 3.76
- 4: C1-C2-C3-C4 136°; C7-C8-N9-C10 -165°; C8-N9-C10-O11 10°; N9-C10-N12-C13 -170°; C10-N12-C13-C14 -82°; C2 on C3 axial; N9 on C8 axial; hydrogen bond N12-H···N23 2.15 Å | 4.48
- 5: C1-C2-C3-C4 -136°; C7-C8-N9-C10 -165°; C8-N9-C10-O11 9°; N9-C10-N12-C13 -168°; C10-N12-C13-C14 -79°; C2 on C3 axial; N9 on C8 axial; hydrogen bond N12-H···N23 2.11 Å | 5.03